# Computed electron affinities of radicals (gas phase, 298.15 K, machine-learned potential, ±0.019 eV)

radical: anion; electron affinity (eV)
c1onc2c1[N]C2: c1onc2c1[N-]C2; 1.702